Bonds broken and formed (calculated, gas phase, 298.15 K, bond dissociation enthalpies in kJ/mol, ±2 kJ/mol):

C#CCc1ccno1 + Br -> C#CCc1cc(Br)no1 + [H][H]: ΔH 70.4 kJ/mol
  broken: C-H in C#CCc1ccno1 488.8, Br-H in Br 364.7
  formed: C-Br in C#CCc1cc(Br)no1 347.7, H-H in [H][H] 435.4